Deprotonation enthalpies of N#Cc1nc(C2CC2)c[nH]1, calculated (gas phase, 298.15 K, from a machine-learned potential, ±2 kJ/mol)

ion formed: atom; deprotonation enthalpy (kJ/mol)
- N#Cc1nc(C2CC2)c[n-]1: N; 1379.4